**Tautomeric equilibria (computed, gas phase, 298.15 K, from a machine-learned potential, ±3 kJ/mol)**

tautomer A: tautomer B; ΔH (A to B) (kJ/mol); ΔG (A to B) (kJ/mol); B at equilibrium (%)
- CC(C)c1ccc2ccc(C#N)cc2n1: CC(C)=C1C=Cc2ccc(C#N)cc2N1; 57.9; 54.2; <1
- CC(C)c1ccc2ccc(C(=O)O)cc2n1: CC(C)=C1C=Cc2ccc(C(=O)O)cc2N1; 59.0; 55.2; <1
- CC(C)c1ccc2ccc(C(C)C)nc2c1: CC(C)=C1C=Cc2ccc(C(C)C)cc2N1; 63.7; 59.6; <1
- CC(C)c1ccc2ccc(C(F)(F)F)cc2n1: CC(C)=C1C=Cc2ccc(C(F)(F)F)cc2N1; 60.4; 56.6; <1
- CC(C)c1ccc2ccc(C(N)=O)cc2n1: CC(C)=C1C=Cc2ccc(C(=N)O)cc2N1; 108.5; 105.9; <1
- CC(C)c1ccc2ccc(C(N)=O)cc2n1: CC(C)=C1C=Cc2ccc(C(N)=O)cc2N1; 60.4; 56.7; <1
- CC(C)c1ccc2ccc(C(N)=O)cc2n1: CC(C)c1ccc2ccc(C(=N)O)cc2n1; 49.4; 50.7; <1
- CC(C)c1ccc2ccc(C(N)=O)nc2c1: CC(C)c1ccc2ccc(C(=N)O)nc2c1; 48.2; 50.4; <1
- CC(C)c1ccc2ccc(CN)cc2n1: CC(C)=C1C=Cc2ccc(CN)cc2N1; 63.1; 58.9; <1
- CC(C)c1ccc2ccc(Cl)cc2n1: CC(C)=C1C=Cc2ccc(Cl)cc2N1; 60.9; 56.9; <1